## (AgI)4 clusters (from a machine-learned potential, ±0.5 kcal/mol), computed

isomer  shape    neighbours per atom  relative energy (kcal/mol)
A       compact  2.0                  0
B       flat     2.0                  3
C       round    2.2                  7
D       round    3.0                  8
E       compact  2.0                  67

Isomer A (Å):
atom,x,y,z
I,-0.382,-2.036,2.617
Ag,-1.137,-2.258,0.120
I,-1.976,2.529,-1.131
I,-1.917,-2.559,-2.364
Ag,1.229,-0.654,1.084
I,2.881,0.702,-0.429
Ag,0.442,1.583,-0.785
Ag,-1.934,-0.018,-1.733

Neighbours:
Ag: 4 with 2 I
I: 4 with 2 Ag

Isomer B (Å):
Ag (0.08, 0.59, 2.07); I (0.02, -1.76, 3.21); Ag (0.01, -0.65, 5.57); I (0.01, 0.12, 8.07); I (0.14, 2.77, 0.63); Ag (-0.01, 3.54, 3.12); I (-0.17, 4.63, 5.49); Ag (-0.08, 2.28, 6.61)

Neighbours:
Ag: 4 with 2 I
I: 4 with 2 Ag

Isomer C (Å):
Ag (-0.16, -1.01, -0.62); I (2.10, -0.92, -1.90); Ag (1.94, 1.07, 0.06); I (0.69, 3.50, -0.54); I (-2.25, -0.57, 1.02); Ag (0.15, -0.15, 2.18); Ag (-1.02, 1.68, 0.20); I (2.61, 0.47, 2.71)

Neighbours:
Ag: 3 with 2 I, 1 with 3 I
I: 3 with 2 Ag, 1 with 3 Ag

* * *

## (BeS)4 clusters (±0.05 eV)

isomer,shape,neighbours per atom,relative energy (eV)
A,round,3.0,0.0
B,flattened,2.0,0.5
C,compact,2.5,1.2
D,flat,2.5,1.3

Isomer A (Å):
atom,x,y,z
Be,-2.247,-1.488,-0.294
S,-1.578,0.200,0.625
Be,-0.567,-0.196,-1.095
S,-3.862,-1.000,-1.432
Be,-2.683,0.610,-1.033
S,-0.779,-2.174,-1.523
Be,-2.135,-1.021,-2.508
S,-1.414,0.879,-2.600

Neighbours:
Be: 4 with 3 S
S: 4 with 3 Be

Isomer B (Å):
Be 2.382 -1.399 2.484
S 3.625 -0.095 3.042
Be -0.231 -1.194 1.992
S 1.040 -2.585 1.893
Be 0.037 1.428 1.622
S 1.560 2.449 1.177
Be 2.649 1.224 2.111
S -1.390 0.290 2.096

Neighbours:
Be: 4 with 2 S
S: 4 with 2 Be

Isomer C (Å):
Be 1.171 0.692 2.065
S -0.352 1.297 3.150
Be 0.582 -0.503 -0.673
S 1.852 0.647 0.179
Be 1.453 -1.374 0.998
S 0.236 -2.274 -0.257
Be 0.304 -0.368 3.626
S 1.881 -1.215 2.950

Neighbours:
Be: 2 with 3 S, 2 with 2 S
S: 2 with 2 Be, 2 with 3 Be

* * *

## (NaBr)5 clusters (from a machine-learned potential, ±0.05 eV)

isomer: A, B, C, D, E
shape: compact, compact, compact, compact, compact
neighbours per atom: 3.0, 2.8, 3.2, 3.2, 3.0
relative energy (eV): 0.0, 0.0, 0.1, 0.1, 0.2

Isomer A (Å):
10
Na5Br5
Na      1.167     -1.402      2.095
Br      2.263     -2.797      0.017
Br     -2.089      3.215     -0.108
Na     -0.244     -1.951     -1.010
Br      0.725      0.031     -2.744
Na     -1.421      1.251      1.556
Br     -1.504     -1.504      1.459
Na      2.785     -0.299     -0.955
Br      1.530      1.229      1.087
Na      0.107      2.304     -1.304

Neighbours:
Br: 3 with 3 Na, 1 with 2 Na, 1 with 4 Na
Na: 5 with 3 Br

Isomer B (Å):
Na 0.122 -1.162 1.337
Br -1.643 -1.360 -0.778
Br 2.484 -0.766 -0.067
Br 0.132 2.209 -1.937
Br -4.041 2.665 0.611
Na -2.391 1.331 -1.067
Na 0.638 -0.515 -2.106
Na -2.340 2.484 2.591
Br 0.096 1.321 2.653
Na 1.628 1.842 0.354

Neighbours:
Br: 4 with 3 Na, 1 with 2 Na
Na: 4 with 3 Br, 1 with 2 Br

Isomer C (Å):
atom,x,y,z
Br,-1.140,-1.122,-4.750
Na,0.245,-1.101,-2.041
Br,-2.395,-1.980,-0.870
Br,0.842,0.138,0.666
Na,-3.082,-0.487,-3.003
Br,2.107,0.979,-3.210
Na,-0.222,1.393,-4.487
Na,1.023,2.188,-1.063
Br,-1.749,1.952,-2.030
Na,-1.831,0.312,0.420

Neighbours:
Br: 4 with 3 Na, 1 with 4 Na
Na: 4 with 3 Br, 1 with 4 Br

* * *

## (NaK)7 clusters (±0.5 kcal/mol)

| isomer | shape | neighbours per atom | relative energy (kcal/mol) |
| --- | --- | --- | --- |
| A | compact | 5.9 | 0 |
| B | compact | 5.9 | 1 |
| C | compact | 5.7 | 1 |
| D | compact | 5.7 | 2 |
| E | compact | 6.0 | 3 |

Isomer A (Å):
atom,x,y,z
K,-0.203,-3.173,4.092
Na,2.335,-0.030,4.369
K,3.298,-2.364,0.748
K,-1.789,1.900,-0.683
K,-1.072,-2.910,-0.736
Na,-0.571,-0.496,-4.297
Na,-3.022,-0.679,2.588
Na,1.324,-0.042,-1.567
Na,2.296,-2.623,-3.491
Na,0.219,-0.270,1.750
K,1.795,2.748,-4.042
K,-0.895,2.415,4.125
K,2.733,2.481,0.860
Na,4.511,0.161,-2.566

Neighbours:
K: 2 with 2 K and 3 Na, 2 with 3 K and 5 Na, 2 with 3 K and 3 Na, 1 with 3 Na
Na: 2 with 4 K and 1 Na, 2 with 2 K and 2 Na, 1 with 5 K and 4 Na, 1 with 2 K and 3 Na, 1 with 6 K and 3 Na

Isomer B (Å):
K -0.903 8.870 1.221
Na -1.079 5.488 -0.454
Na -1.624 -0.608 -0.545
K -2.688 1.243 4.462
Na -1.700 2.362 1.035
K -4.158 5.108 1.751
K -3.360 7.805 -2.352
K -3.118 2.916 -2.491
K 0.715 4.616 2.841
Na -0.041 5.847 -3.645
K 1.332 2.529 -1.329
Na 1.998 6.795 -0.725
Na 0.557 0.197 2.280
Na -4.655 0.749 0.980

Neighbours:
K: 2 with 2 K and 2 Na, 1 with 1 K and 3 Na, 1 with 2 K and 3 Na, 1 with 3 K and 5 Na, 1 with 2 K and 4 Na, 1 with 2 K and 6 Na
Na: 4 with 3 K and 2 Na, 1 with 6 K and 3 Na, 1 with 2 K and 3 Na, 1 with 5 K and 4 Na

Isomer C (Å):
Na -2.246 6.398 -4.032
Na -3.330 0.511 -6.864
K -1.526 -2.249 -4.448
K -2.840 2.284 -3.032
K -0.071 5.590 -0.652
Na -1.341 3.921 -7.031
Na -0.253 1.030 -5.549
Na 2.075 -1.250 -6.246
Na 0.305 4.189 -4.049
Na 3.293 5.295 -3.022
K 2.828 3.008 -6.684
K -0.133 0.318 -9.279
K 1.707 1.141 -2.310
K 1.215 7.404 -5.813

Neighbours:
K: 2 with 1 K and 3 Na, 2 with 1 K and 4 Na, 1 with 3 K and 4 Na, 1 with 3 K and 5 Na, 1 with 2 K and 2 Na
Na: 2 with 3 K and 2 Na, 2 with 5 K and 4 Na, 2 with 3 K and 1 Na, 1 with 3 K and 4 Na

* * *

## (RbCl)2 clusters (from a machine-learned potential, ±0.5 kcal/mol)

| isomer | shape | neighbours per atom | relative energy (kcal/mol) |
| --- | --- | --- | --- |
| A | flat | 2.0 | 0 |
| B | flat | 1.5 | 24 |

Isomer A (Å):
atom,x,y,z
Rb,0.778,-0.831,-4.695
Cl,2.259,0.273,-2.350
Cl,-0.401,-2.987,-2.999
Rb,1.051,-1.862,-0.647

Neighbours:
Cl: 2 with 2 Rb
Rb: 2 with 2 Cl

Isomer B (Å):
4
Rb2Cl2
Rb      1.273     -0.511     -3.284
Cl      1.970      5.063      3.204
Rb      1.002      2.989      1.473
Cl      0.759      0.993     -0.932

Neighbours:
Cl: 1 with 1 Rb, 1 with 2 Rb
Rb: 1 with 1 Cl, 1 with 2 Cl

* * *

## (SiC)6 clusters (machine-learned potential, ±0.05 eV)

isomer  shape      neighbours per atom  relative energy (eV)
A       long       2.5                  0.0
B       long       2.8                  0.1
C       long       2.5                  0.1
D       flattened  3.0                  0.2
E       long       3.0                  0.3
F       flattened  3.2                  0.3
G       flattened  2.5                  0.4

Isomer A (Å):
atom,x,y,z
Si,0.815,-0.432,2.029
Si,-1.768,0.064,-0.261
C,-1.115,-0.309,1.576
Si,-1.266,-2.004,1.386
Si,3.698,1.918,-0.640
C,2.236,1.127,-0.126
C,0.520,1.459,-1.647
C,1.920,1.764,-1.395
Si,-0.657,1.520,1.457
Si,1.048,2.428,-2.992
C,1.076,0.419,0.369
C,0.001,0.627,-0.583

Neighbours:
C: 4 with 2 C and 1 Si, 1 with 4 Si, 1 with 2 C and 2 Si
Si: 4 with 2 C, 2 with 1 C

Isomer B (Å):
Si 0.838 -3.292 -2.384
C -0.410 2.872 0.090
C 0.418 1.917 -2.190
C -0.458 0.551 0.791
Si -0.473 -1.565 -3.486
Si -0.999 3.595 1.653
C 0.041 2.511 -1.183
C -0.654 1.910 1.055
Si 0.747 0.257 -2.844
Si 2.325 -1.376 -2.589
C -0.201 -0.523 0.257
Si 0.342 -1.409 -1.224

Neighbours:
C: 2 with 2 C and 1 Si, 2 with 1 C and 1 Si, 2 with 2 C
Si: 3 with 3 Si, 1 with 2 C, 1 with 1 C and 3 Si, 1 with 1 C and 4 Si

Isomer C (Å):
Si 0.092 -0.732 2.520
Si -1.666 1.290 0.067
C -1.265 0.628 1.797
Si -2.217 -0.234 2.989
Si 0.598 -0.986 0.321
C 2.149 -0.799 -1.529
C 0.647 0.940 -1.733
C 1.748 0.274 -2.295
Si 0.479 1.434 1.400
Si 1.231 1.707 -3.281
C 2.093 -1.569 -0.542
C -0.019 0.589 -0.508

Neighbours:
C: 2 with 2 C and 1 Si, 1 with 4 Si, 1 with 2 C, 1 with 1 C and 1 Si, 1 with 1 C and 3 Si
Si: 3 with 2 C, 1 with 1 C and 1 Si, 1 with 1 C, 1 with 2 C and 1 Si